## Tautomers, computed (isolated molecules, 298.15 K, ±1.2 to 3 kJ/mol)

tautomer A: tautomer B | ΔH (A to B) (kJ/mol) | ΔG (A to B) (kJ/mol)
C=C(O)C=CC(=O)OO: CC(=O)C=CC(=O)OO | -29 | -32
CC(O)=CC=C1CCC1: CC(=O)C=CC1CCC1 | -34 | -37
C=C(O)CC=C1CCC1: CC(=O)C=CC1CCC1 | -58 | -60
C=C(O)C=CC1CCC1: CC(=O)C=CC1CCC1 | -44 | -46
CC(=O)CC=C1CCC1: CC(=O)C=CC1CCC1 | -10 | -8
C=C(O)CC=CC(C)=O: CC(=O)C=CCC(C)=O | -42 | -49
C=C(O)C=CCC(=C)O: CC(=O)C=CCC(C)=O | -93 | -98
CC(=O)C=CC=C(C)O: CC(=O)C=CCC(C)=O | -20 | -22
C=C(O)C=CC=C(C)O: CC(=O)C=CCC(C)=O | -65 | -69
CC(=O)CC=CCO: CC(=O)C=CCCO | -9 | -8
C=C(O)CC=CCO: CC(=O)C=CCCO | -56 | -58
CC(O)=CC=CCO: CC(=O)C=CCCO | -34 | -30
C=C(O)C=CCCO: CC(=O)C=CCCO | -46 | -46
C=C(O)C=CCN: CC(=O)C=CCN | -45 | -46
C=C(O)CC=O: CC(=O)C=CO | -64 | -63
C=C(O)C=CO: CC(=O)C=CO | -72 | -73
CC(=O)CC=O: CC(=O)C=CO | -21 | -16
CC(O)=CC=O: CC(=O)C=CO | -1 | -3
C=C(O)C=CS(C)(=O)=O: CC(=O)C=CS(C)(=O)=O | -30 | -34
C=C(O)C=Cc1ccc(C(F)(F)F)cc1: CC(=O)C=Cc1ccc(C(F)(F)F)cc1 | -39 | -42
C=C(O)C=CC1=CCC(=N)C=C1: CC(=O)C=Cc1ccc(N)cc1 | -155 | -156
CC(=O)CC=C1C=CC(=N)C=C1: CC(=O)C=Cc1ccc(N)cc1 | -90 | -90
CC(=O)C=CC1=CCC(=N)C=C1: CC(=O)C=Cc1ccc(N)cc1 | -112 | -112
CC(O)=CC=C1C=CC(=N)C=C1: CC(=O)C=Cc1ccc(N)cc1 | -103 | -104
C=C(O)C=Cc1ccco1: CC(=O)C=Cc1ccco1 | -42 | -45
C=C(O)C=Cc1cccs1: CC(=O)C=Cc1cccs1 | -42 | -45
C=C(O)CC=CC(=O)O: CC(=O)CC=CC(=O)O | -47 | -50
CC(=O)C=CCC(=O)O: CC(=O)CC=CC(=O)O | 1 | 1
CC(O)=CC=CC(=O)O: CC(=O)CC=CC(=O)O | -15 | -18
C=C(O)C=CCC(=O)O: CC(=O)CC=CC(=O)O | -43 | -45